Bonds broken and formed, calculated (gas phase, 298.15 K, bond dissociation enthalpies in kJ/mol, ±2 kJ/mol):

C[N+]([O-])=CC(F)F + C -> CC(F)F + C=[N+](C)[O-]; broken C-C in C[N+]([O-])=CC(F)F 448.7, C-H in C 438.0; formed C-C in CC(F)F 406.2, C-H in C=[N+](C)[O-] 478.7; ΔH 886.7 - 884.9 = 1.8 kJ/mol

OCc1ccncc1S + CCl -> C + OC(Cl)c1ccncc1S; broken H-C in OCc1ccncc1S 348.6, C-Cl in CCl 349.7; formed H-C in C 438.0, C-Cl in OC(Cl)c1ccncc1S 294.6; ΔH 698.3 - 732.6 = -34.3 kJ/mol

COC(C)(C)CBr + N -> NCBr + COC(C)C; broken C-C in COC(C)(C)CBr 355.0, N-H in N 448.6; formed C-N in NCBr 377.2, C-H in COC(C)C 396.9; ΔH 803.6 - 774.1 = 29.5 kJ/mol

C=C(C)CC(=N)CN + C -> C=C(C)C + CC(=N)CN; broken C-C in C=C(C)CC(=N)CN 377.4, C-H in C 438.0; formed C-C in C=C(C)C 415.3, C-H in CC(=N)CN 390.5; ΔH 815.4 - 805.8 = 9.6 kJ/mol

C=CCC(C)(OC)OC + OO -> C=CCO + COC(C)(O)OC; broken C-C in C=CCC(C)(OC)OC 306.3, O-O in OO 209.5; formed C-O in C=CCO 331.2, C-O in COC(C)(O)OC 432.0; ΔH 515.8 - 763.2 = -247.4 kJ/mol

OCc1ccco1 + O -> Oc1ccco1 + CO; broken C-C in OCc1ccco1 451.1, O-H in O 496.4; formed C-O in Oc1ccco1 493.6, C-H in CO 401.6; ΔH 947.5 - 895.2 = 52.3 kJ/mol